**Calculated geometry (gas phase, Å, at the energy minimum)**

62
C19H38N4S
H 0.626 2.092 1.056
H -1.040 -3.222 3.853
H -3.855 -0.418 -3.522
H -3.078 1.741 -3.567
H -0.806 -0.262 -3.443
N -1.782 -1.655 -1.100
C 0.054 -3.233 1.998
H 3.813 -0.513 1.489
N 1.376 0.333 2.581
H 0.280 -0.643 1.143
H -1.998 -3.743 2.464
H -3.157 0.318 0.083
C 0.511 -0.779 2.209
H 2.485 0.861 -1.784
H 0.455 -4.236 2.152
S 0.929 3.442 -1.341
H 1.345 -2.318 3.451
H -1.808 3.122 -2.176
H -1.617 2.009 -0.187
H -3.764 1.083 -1.372
H -0.891 -1.281 -1.400
C -1.232 -3.038 2.793
H 0.310 2.752 -3.510
H -0.170 -3.131 0.932
C -2.886 -0.865 -1.655
C -1.735 -1.615 2.617
H -2.614 -1.441 3.238
H -2.816 -1.829 -3.557
H 2.936 -0.524 3.781
C 2.083 0.164 3.838
N -0.693 -0.675 3.030
H 0.647 1.359 -2.491
H 2.617 3.174 0.182
C 1.087 -2.183 2.399
H 2.570 -0.771 0.258
C 2.192 0.911 1.535
H -1.609 2.110 -4.429
C 0.131 2.319 -2.526
H -1.029 0.277 2.948
H 2.000 -2.297 1.814
C 3.152 -0.009 0.783
H 4.590 1.519 0.318
H -2.019 -1.475 1.565
H -3.799 -1.389 -1.360
C 2.044 2.404 -0.362
C -1.789 0.049 -3.811
H -1.778 -0.148 -4.884
H 1.383 -0.213 4.580
C 3.033 1.574 -1.165
H 4.627 0.164 -0.795
H 3.601 2.228 -1.827
C -2.888 -0.804 -3.184
C -2.929 0.505 -0.967
H 2.451 1.133 4.173
C 3.959 0.808 -0.222
H -1.828 -2.599 -1.464
C -2.002 1.546 -3.580
N 1.312 1.541 0.552
C -1.372 2.127 -2.308
C -1.633 1.315 -1.029
H 2.809 1.673 2.042
H -0.785 0.655 -0.841
SMILES: CN([C@H]1CCCCN1)[C@H]1CCC[C@@H](SC[C@H]2CCC[C@@H](N)CC2)N1